**Geometry of CC(C)[C@H]1CSN[C@H]1C(F)(F)F, C7H12F3NS, calculated (isolated molecules, Å, at the energy minimum)**

Rotational constants (GHz): 0.994, 0.737, 0.533

24
CC(C)[C@H]1CSN[C@H]1C(F)(F)F
S 1.03 2.45 -0.85
C 0.16 -1.05 0.06
H 1.12 -2.97 0.32
C 1.54 1.11 0.29
H 2.23 -1.62 0.47
C 0.25 0.35 0.69
H 0.25 0.21 1.77
H -0.87 2.13 1.11
C 1.22 -1.96 0.70
F -3.20 1.76 0.40
H 2.01 1.57 1.15
F -2.49 0.05 1.50
H -0.56 -0.66 -1.97
H 1.10 -1.99 1.78
H -0.74 1.30 -1.67
H 1.20 -0.56 -1.80
H -0.81 -1.47 0.32
C -0.89 1.34 0.36
H 0.39 -2.12 -1.80
C -2.30 0.79 0.39
N -0.63 1.98 -0.92
F -2.57 0.01 -0.66
H 2.25 0.45 -0.19
C 0.30 -1.09 -1.46